Electron affinities of radicals (calculated, isolated molecules, 298.15 K, ±0.5 kcal/mol):

radical: anion; electron affinity (kcal/mol)
CCCC[CH]C=O: CCCC[CH-]C=O; 40.3
N#CC=C([O])CCO: N#CC=C([O-])CCO; 74.7
COC(=O)[C](Cl)CO: COC(=O)[C-](Cl)CO; 48.7
COC(=O)C(Cl)C[O]: COC(=O)C(Cl)C[O-]; 58.3